Heats of reaction (computed, isolated molecules, 298.15 K, ±2 kJ/mol)

reaction	type	reaction enthalpy (kJ/mol)
O=C(Br)CCl + Cl = O=C(Cl)CCl + Br	exchange of bromine for chlorine	5
FC(CCl)C(F)(F)F = C=C(F)C(F)(F)F + Cl	loss of hydrogen chloride	59
CN(C)c1ccc(C(C)(C)C)nn1 + ClCl = CN(C)c1ccc(C(C)(C)CCl)nn1 + Cl	chlorination of a saturated carbon	-124